**Conformers, computed (isolated molecules, atoms numbered as in the SMILES, hydrogens last, ±0.4 kJ/mol)**

C[Si](C)(C)c1cc(S)cc(OCc2ncccn2)n1:

conformer: shape, energy above the lowest (kJ/mol)
- 1: C1-Si2-C5-C6 122°; C6-C7-S8-H30 -179°; C9-C10-O11-C12 -176°; C10-O11-C12-C13 66°; O11-C12-C13-N14 18°, 0.00
- 2: C1-Si2-C5-C6 9°; C6-C7-S8-H30 180°; C9-C10-O11-C12 179°; C10-O11-C12-C13 -66°; O11-C12-C13-N14 160°, 0.27
- 3: C1-Si2-C5-C6 -116°; C6-C7-S8-H30 2°; C9-C10-O11-C12 179°; C10-O11-C12-C13 -66°; O11-C12-C13-N14 -21°, 0.49

C[Si](C)(C)c1cc(S[C@H]2CCC[C@H]3NCS[C@H](B(O)O)[C@@H]32)cs1:

- 1: C1-Si2-C5-C6 -10°; C6-C7-S8-C9 66°; C7-S8-C9-C10 66°; S16-C17-B18-O19 -42°; C17-B18-O19-H46 180°; S8 on C9 equatorial; N14 on C13 equatorial; C17 on C21 equatorial; C12 on C13 equatorial; B18 on C17 axial; C9 on C21 equatorial, 0.00
- 2: C1-Si2-C5-C6 -10°; C6-C7-S8-C9 -111°; C7-S8-C9-C10 70°; S16-C17-B18-O19 22°; C17-B18-O19-H46 -5°; S8 on C9 equatorial; N14 on C13 equatorial; C17 on C21 equatorial; C12 on C13 equatorial; B18 on C17 axial; C9 on C21 equatorial, 0.79
- 3: C1-Si2-C5-C6 -8°; C6-C7-S8-C9 -72°; C7-S8-C9-C10 175°; S16-C17-B18-O19 -154°; C17-B18-O19-H46 -179°, 19.58
- 4: C1-Si2-C5-C6 -112°; C6-C7-S8-C9 69°; C7-S8-C9-C10 66°; S16-C17-B18-O19 -91°; C17-B18-O19-H46 176°; S8 on C9 equatorial; N14 on C13 equatorial; C17 on C21 equatorial; C12 on C13 equatorial; B18 on C17 axial; C9 on C21 equatorial, 21.41
- 5: C1-Si2-C5-C6 -128°; C6-C7-S8-C9 -99°; C7-S8-C9-C10 63°; S16-C17-B18-O19 86°; C17-B18-O19-H46 -175°; S8 on C9 equatorial; N14 on C13 equatorial; C17 on C21 equatorial; C12 on C13 equatorial; B18 on C17 axial; C9 on C21 equatorial, 21.67

C[Si](C)(C)c1cc(S[C@H]2CCC[C@H]3NCS[C@@H](B(O)O)[C@H]32)cs1:

- 1: C1-Si2-C5-C6 -30°; C6-C7-S8-C9 -61°; C7-S8-C9-C10 -179°; S16-C17-B18-O19 -157°; C17-B18-O19-H46 -1°; S8 on C9 equatorial; N14 on C13 equatorial; C17 on C21 axial; C12 on C13 axial; B18 on C17 axial; C9 on C21 equatorial, 0.00
- 2: C1-Si2-C5-C6 147°; C6-C7-S8-C9 -59°; C7-S8-C9-C10 179°; S16-C17-B18-O19 -136°; C17-B18-O19-H46 -9°; S8 on C9 equatorial; N14 on C13 equatorial; C17 on C21 axial; C12 on C13 axial; B18 on C17 axial; C9 on C21 equatorial, 8.18
- 3: C1-Si2-C5-C6 23°; C6-C7-S8-C9 71°; C7-S8-C9-C10 112°; S16-C17-B18-O19 51°; C17-B18-O19-H46 -176°; S8 on C9 equatorial; N14 on C13 equatorial; C17 on C21 axial; C12 on C13 axial; B18 on C17 axial; C9 on C21 equatorial, 10.07
- 4: C1-Si2-C5-C6 162°; C6-C7-S8-C9 -57°; C7-S8-C9-C10 172°; S16-C17-B18-O19 -9°; C17-B18-O19-H46 1°; S8 on C9 equatorial; N14 on C13 equatorial; C17 on C21 axial; C12 on C13 axial; B18 on C17 axial; C9 on C21 equatorial, 16.49
- 5: C1-Si2-C5-C6 12°; C6-C7-S8-C9 -88°; C7-S8-C9-C10 67°; S16-C17-B18-O19 174°; C17-B18-O19-H46 173°; S8 on C9 equatorial; N14 on C13 equatorial; C17 on C21 axial; C12 on C13 axial; B18 on C17 axial; C9 on C21 equatorial, 22.77

C[Si](C)(C)c1cc(SC[C@H]2CC[C@H]3CC[C@H]3C2)ncn1:

- 1: C1-Si2-C5-C6 121°; C6-C7-S8-C9 -178°; C7-S8-C9-C10 80°; S8-C9-C10-C11 68°, 0.00
- 2: C1-Si2-C5-C6 -2°; C6-C7-S8-C9 177°; C7-S8-C9-C10 -79°; S8-C9-C10-C11 172°, 0.05
- 3: C1-Si2-C5-C6 -121°; C6-C7-S8-C9 175°; C7-S8-C9-C10 -78°; S8-C9-C10-C11 173°, 0.10
- 4: C1-Si2-C5-C6 1°; C6-C7-S8-C9 179°; C7-S8-C9-C10 -175°; S8-C9-C10-C11 67°, 5.59
- 5: C1-Si2-C5-C6 123°; C6-C7-S8-C9 180°; C7-S8-C9-C10 -167°; S8-C9-C10-C11 -58°, 7.69

C[Si](C)(C)c1cc(SC[C@H]2CC[C@@H]3CC[C@H]3C2)ncn1:

- 1: C1-Si2-C5-C6 119°; C6-C7-S8-C9 -179°; C7-S8-C9-C10 79°; S8-C9-C10-C11 69°; C9 on C10 equatorial; C14 on C13 equatorial; C15 on C16 equatorial, 0.00
- 2: C1-Si2-C5-C6 -118°; C6-C7-S8-C9 178°; C7-S8-C9-C10 -79°; S8-C9-C10-C11 169°; C9 on C10 equatorial; C14 on C13 equatorial; C15 on C16 equatorial, 0.08
- 3: C1-Si2-C5-C6 -112°; C6-C7-S8-C9 -179°; C7-S8-C9-C10 81°; S8-C9-C10-C11 68°; C9 on C10 equatorial; C14 on C13 equatorial; C15 on C16 equatorial, 0.19
- 4: C1-Si2-C5-C6 -3°; C6-C7-S8-C9 174°; C7-S8-C9-C10 -99°; S8-C9-C10-C11 64°; C9 on C10 equatorial; C14 on C13 equatorial; C15 on C16 equatorial, 2.86
- 5: C1-Si2-C5-C6 -4°; C6-C7-S8-C9 179°; C7-S8-C9-C10 179°; S8-C9-C10-C11 -66°; C9 on C10 equatorial; C14 on C13 equatorial; C15 on C16 equatorial, 7.28

C[Si](C)(C)c1cc(SC[C@H]2CC[C@@H]3CC[C@@H]3C2)ncn1:

- 1: C1-Si2-C5-C6 -1°; C6-C7-S8-C9 -177°; C7-S8-C9-C10 78°; S8-C9-C10-C11 66°, 0.00
- 2: C1-Si2-C5-C6 -3°; C6-C7-S8-C9 179°; C7-S8-C9-C10 -179°; S8-C9-C10-C11 66°, 5.90
- 3: C1-Si2-C5-C6 -67°; C6-C7-S8-C9 -174°; C7-S8-C9-C10 98°; S8-C9-C10-C11 174°, 8.17
- 4: C1-Si2-C5-C6 -3°; C6-C7-S8-C9 -174°; C7-S8-C9-C10 78°; S8-C9-C10-C11 58°, 14.04